Relaxed molecules: calculated positions (pm); atoms in the order of the SMILES, hydrogens last

# C=C/C=C\C(=C)O

Bonds of each atom but hydrogen, with their lengths:
C1: C2 134.2, H8 108.2, H9 107.9
C2: C1 134.2, C3 145.1, H10 107.8
C3: C2 145.1, C4 135.0, H11 108.5
C4: C3 135.0, C5 145.4, H12 108.1
C5: C4 145.4, C6 134.1, O7 136.6
C6: C5 134.1, H13 107.7, H14 108.2
O7: C5 136.6, H15 96.0

atom x y z
C1 118.7 268.9 74.0
C2 47.4 160.3 40.5
C3 110.3 30.3 26.0
C4 54.9 -88.2 -7.3
C5 -83.4 -120.4 -38.4
C6 -121.3 -244.9 -70.9
O7 -171.3 -16.0 -32.3
H8 225.3 262.7 91.3
H9 71.9 365.5 84.9
H10 -58.8 168.2 23.7
H11 217.2 29.2 44.7
H12 120.6 -173.9 -12.6
H13 -48.6 -324.3 -74.5
H14 -224.3 -268.6 -94.1
H15 -258.5 -48.8 -55.3

# C=C(C)CN(C)/C=C/COC

Bonds of each atom but hydrogen, with their lengths:
C1: C2 133.4, H12 108.1, H13 108.3
C2: C1 133.4, C3 149.9, C4 150.9
C3: C2 149.9, H14 109.2, H15 109.2, H16 108.9
C4: C2 150.9, N5 145.4, H17 109.2, H18 109.3
N5: C4 145.4, C6 144.3, C7 137.7
C6: N5 144.3, H19 109.7, H20 108.7, H21 108.8
C7: N5 137.7, C8 134.4, H22 108.6
C8: C7 134.4, C9 149.3, H23 108.2
C9: C8 149.3, O10 142.3, H24 108.9, H25 109.8
O10: C9 142.3, C11 140.8
C11: O10 140.8, H26 109.6, H27 108.7, H28 109.4

atom x y z
C1 220.6 -322.8 -4.9
C2 124.9 -237.0 30.8
C3 112.6 -182.3 169.8
C4 23.6 -188.4 -69.9
N5 25.1 -44.4 -90.2
C6 149.5 11.2 -137.8
C7 -52.8 34.0 -8.1
C8 -33.0 163.0 24.2
C9 -132.0 239.1 106.0
O10 -199.4 341.6 33.9
C11 -287.3 289.9 -63.2
H12 293.4 -358.8 66.4
H13 227.6 -359.8 -106.4
H14 122.7 -73.6 170.0
H15 14.2 -204.7 211.5
H16 188.5 -224.6 235.4
H17 41.7 -237.3 -165.9
H18 -77.1 -215.6 -37.3
H19 220.3 31.3 -56.5
H20 195.4 -59.0 -207.0
H21 130.2 104.6 -190.2
H22 -140.4 -17.2 30.5
H23 53.6 217.0 -11.6
H24 -82.9 291.3 188.0
H25 -205.7 169.9 148.9
H26 -363.5 226.1 -17.1
H27 -335.8 374.8 -110.7
H28 -234.3 231.5 -139.0

# OCc1cc(CCl)no1

Bonds of each atom but hydrogen, with their lengths:
O1: C2 141.5, H10 96.0
C2: O1 141.5, C3 148.9, H11 108.6, H12 109.2
C3: C2 148.9, C4 135.2, O9 134.9
C4: C3 135.2, C5 142.3, H13 107.4
C5: C4 142.3, C6 148.5, N8 130.8
C6: C5 148.5, Cl7 178.6, H14 108.5, H15 108.6
Cl7: C6 178.6
N8: C5 130.8, O9 139.1
O9: C3 134.9, N8 139.1

atom x y z
O1 -99.5 174.6 -247.3
C2 8.3 87.1 -219.9
C3 -4.8 21.1 -87.1
C4 63.9 27.7 29.2
C5 -6.4 -61.8 114.6
C6 19.8 -95.6 256.8
Cl7 185.7 -158.5 277.6
N8 -108.4 -117.0 54.1
O9 -108.1 -64.8 -74.8
H10 -180.5 123.1 -247.6
H11 98.5 147.6 -220.3
H12 17.8 10.7 -297.4
H13 151.4 85.9 51.6
H14 -49.5 -172.1 290.3
H15 11.7 -8.0 320.4

# CN(C)c1ccc(O)cc1

Bonds of each atom but hydrogen, with their lengths:
C1: N2 144.9, H11 108.6, H12 108.8, H13 109.7
N2: C1 144.9, C3 145.0, C4 140.0
C3: N2 145.0, H14 108.6, H15 109.7, H16 108.8
C4: N2 140.0, C5 140.1, C10 140.4
C5: C4 140.1, C6 139.1, H17 107.9
C6: C5 139.1, C7 138.7, H18 108.3
C7: C6 138.7, O8 137.0, C9 138.7
O8: C7 137.0, H19 95.8
C9: C7 138.7, C10 138.7, H20 108.1
C10: C4 140.4, C9 138.7, H21 107.8

atom x y z
C1 162.1 60.8 187.0
N2 32.2 3.9 157.4
C3 2.7 -118.0 230.1
C4 -8.5 8.1 23.5
C5 45.6 101.3 -66.1
C6 1.3 109.0 -197.7
C7 -97.2 23.1 -244.1
O8 -144.0 25.8 -372.8
C9 -150.8 -71.1 -157.5
C10 -106.9 -78.8 -26.2
H11 183.1 46.3 292.6
H12 162.5 167.9 168.1
H13 242.8 14.9 128.5
H14 41.7 -108.5 331.0
H15 46.8 -207.0 183.5
H16 -104.8 -132.9 237.8
H17 122.4 170.0 -34.2
H18 45.0 182.5 -264.2
H19 -98.7 95.4 -420.6
H20 -226.8 -138.8 -193.8
H21 -150.7 -153.8 37.7

# CC(=O)[C@H]1O[C@@H]1CO

Bonds of each atom but hydrogen, with their lengths:
C1: C2 150.2, H9 109.0, H10 108.9, H11 108.4
C2: C1 150.2, O3 121.1, C4 149.9
O3: C2 121.1
C4: C2 149.9, O5 143.1, C6 146.9, H12 108.3
O5: C4 143.1, C6 142.9
C6: C4 146.9, O5 142.9, C7 149.8, H13 108.5
C7: C6 149.8, O8 141.3, H14 108.9, H15 109.3
O8: C7 141.3, H16 96.1

atom x y z
C1 -225.1 80.6 -63.1
C2 -171.9 -56.3 -31.9
O3 -242.5 -150.4 -3.1
C4 -23.5 -76.4 -37.8
O5 53.9 26.3 -100.6
C6 66.1 9.4 40.8
C7 199.6 -40.6 86.7
O8 296.9 61.7 80.3
H9 -206.5 102.7 -168.2
H10 -172.9 157.0 -5.6
H11 -331.5 83.3 -42.3
H12 7.3 -178.1 -58.9
H13 23.4 90.8 98.5
H14 194.1 -71.6 190.9
H15 228.3 -126.9 26.1
H16 304.6 88.4 -11.7

# C=C[C@H](C)C[C@@H](C=C)c1ccc(C#N)cc1

Bonds of each atom but hydrogen, with their lengths:
C1: C2 133.1, H17 108.4, H18 108.1
C2: C1 133.1, C3 150.0, H19 108.8
C3: C2 150.0, C4 152.7, C5 153.1, H20 109.4
C4: C3 152.7, H21 109.0, H22 109.0, H23 109.0
C5: C3 153.1, C6 153.5, H24 109.4, H25 109.3
C6: C5 153.5, C7 150.3, C9 151.3, H26 109.2
C7: C6 150.3, C8 133.1, H27 108.6
C8: C7 133.1, H28 108.0, H29 108.3
C9: C6 151.3, C10 139.7, C16 139.4
C10: C9 139.7, C11 138.7, H30 108.2
C11: C10 138.7, C12 139.6, H31 108.1
C12: C11 139.6, C13 143.5, C15 139.4
C13: C12 143.5, N14 115.8
N14: C13 115.8
C15: C12 139.4, C16 138.8, H32 108.0
C16: C9 139.4, C15 138.8, H33 108.1

atom x y z
C1 221.5 -212.1 44.4
C2 119.3 -200.9 129.0
C3 61.7 -71.1 177.4
C4 76.3 -59.8 329.0
C5 -85.8 -58.8 138.2
C6 -111.0 -60.3 -13.2
C7 -258.3 -52.0 -42.1
C8 -328.4 -148.6 -101.1
C9 -37.0 51.2 -83.8
C10 -56.1 184.7 -47.5
C11 11.3 286.8 -112.8
C12 99.7 256.2 -216.4
C13 169.9 361.4 -284.1
N14 226.3 446.4 -338.9
C15 119.6 123.4 -254.0
C16 51.4 22.3 -187.7
H17 270.1 -124.2 3.7
H18 259.6 -308.6 14.1
H19 72.4 -290.9 168.1
H20 117.4 10.4 130.3
H21 23.6 -141.3 378.7
H22 34.5 34.2 365.0
H23 181.1 -64.5 358.5
H24 -126.4 33.2 181.2
H25 -141.9 -141.3 182.9
H26 -73.8 -154.9 -53.0
H27 -308.3 39.4 -11.4
H28 -434.4 -138.3 -119.0
H29 -281.1 -240.6 -133.0
H30 -124.3 209.8 32.7
H31 -3.9 389.9 -84.1
H32 187.9 100.3 -334.4
H33 67.2 -80.7 -216.5